## Calculated isomers (isolated molecules, 298.15 K)

### C4H13NOSi (±1.4 kJ/mol)

{"isomer": "CC(C)[SiH2]OCN", "delta_h_relative_to_the_lowest_isomer_listed_kj_per_mol": 0}
{"isomer": "CCCO[SiH2]CN", "delta_h_relative_to_the_lowest_isomer_listed_kj_per_mol": 28}
{"isomer": "CN(C)C[SiH2]CO", "delta_h_relative_to_the_lowest_isomer_listed_kj_per_mol": 180}
{"isomer": "NC[SiH2]CCCO", "delta_h_relative_to_the_lowest_isomer_listed_kj_per_mol": 130}

### C14H11F3N4O2 (±4 kJ/mol)

{"isomer": "CNc1nnc(Oc2cccc3cccc(OC(F)(F)F)c23)[nH]1", "delta_h_relative_to_the_lowest_isomer_listed_kj_per_mol": 0}
{"isomer": "NC(=O)c1cc(C#C[C@H]2CC[C@@H]2OC(F)(F)F)c2[nH]nnc2c1", "delta_h_relative_to_the_lowest_isomer_listed_kj_per_mol": 135}

### C10H15N7O5S2 (±1.4 kJ/mol)

{"isomer": "O=S(=O)(c1nnn[nH]1)[C@H]1CC[C@H](S(=O)(=O)c2nccn2CO)NC1", "delta_h_relative_to_the_lowest_isomer_listed_kj_per_mol": 28}
{"isomer": "O=S(=O)(c1nnn[nH]1)[C@H]1CC[C@@H](S(=O)(=O)c2nccn2CO)NC1", "delta_h_relative_to_the_lowest_isomer_listed_kj_per_mol": 0}

### C6H9NO2 (±0.8 kJ/mol)

{"isomer": "C=C(C)C/C=C\\[N+](=O)[O-]", "delta_h_relative_to_the_lowest_isomer_listed_kj_per_mol": 9}
{"isomer": "C=C(C)C/C=C/[N+](=O)[O-]", "delta_h_relative_to_the_lowest_isomer_listed_kj_per_mol": 0}

### C9H14F3NO3S (±3 kJ/mol)

{"isomer": "CS(=O)(=O)[C@H](CC1CC1)C(=O)NCC(F)(F)F", "delta_h_relative_to_the_lowest_isomer_listed_kj_per_mol": 0}
{"isomer": "OCC[C@H]1[C@H]2CS[C@H](NO)[C@H]2[C@@H]1OC(F)(F)F", "delta_h_relative_to_the_lowest_isomer_listed_kj_per_mol": 166}
{"isomer": "C[C@H]([C@@H]1OCS[C@H]1OC(F)(F)F)N1CCOC1", "delta_h_relative_to_the_lowest_isomer_listed_kj_per_mol": 80}

### C5H9NO2 (±0.8 kJ/mol)

{"isomer": "CC[C@H]1C[C@H]1[N+](=O)[O-]", "delta_h_relative_to_the_lowest_isomer_listed_kj_per_mol": 7}
{"isomer": "CC[C@H]1C[C@@H]1[N+](=O)[O-]", "delta_h_relative_to_the_lowest_isomer_listed_kj_per_mol": 0}